# Computed vibrations (gas phase, harmonic)

## CN(C)[C@@H](N)CC(C)(C)C, C8H20N2

Harmonic vibrations (cm^-1): 58, 102, 124, 166, 239, 248, 255, 258, 280, 289, 301, 311, 321, 343, 353, 383, 410, 430, 494, 569, 584, 757, 774, 828, 930, 934, 950, 954, 960, 996, 1036, 1049, 1070, 1076, 1115, 1120, 1163, 1188, 1197, 1246, 1275, 1294, 1304, 1337, 1364, 1394, 1397, 1417, 1422, 1426, 1440, 1469, 1481, 1486, 1491, 1495, 1498, 1506, 1510, 1513, 1518, 1526, 1532, 1656, 2938, 2953, 3015, 3019, 3020, 3026, 3058, 3067, 3073, 3079, 3087, 3094, 3096, 3101, 3108, 3116, 3133, 3136, 3502, 3594
Zero-point energy: 735 kJ/mol
Entropy at 298.15 K (vibrations below 60 cm^-1 counted as 60): 448.8 J/(mol K)
Rotational constants (GHz): 1.957, 0.839, 0.779

## FC(F)(F)O/C(=C\c1ccncc1)c1nnn[nH]1, C9H6F3N5O

Harmonic vibrations (cm^-1): 27, 30, 44, 57, 75, 95, 137, 180, 226, 243, 285, 330, 357, 383, 449, 496, 529, 568, 586, 596, 606, 638, 676, 712, 726, 750, 760, 816, 836, 856, 887, 910, 939, 988, 1008, 1008, 1011, 1050, 1074, 1091, 1094, 1113, 1160, 1211, 1226, 1244, 1250, 1261, 1267, 1308, 1344, 1371, 1382, 1444, 1454, 1529, 1580, 1600, 1643, 1716, 3178, 3179, 3180, 3198, 3230, 3666
Zero-point energy: 418 kJ/mol
Entropy at 298.15 K (vibrations below 60 cm^-1 counted as 60): 513.7 J/(mol K)
Rotational constants (GHz): 0.715, 0.281, 0.218

## CC/C=C(/O)Cc1ccc([N+](=O)[O-])cc1, C11H13NO3

Harmonic vibrations (cm^-1): 13, 33, 56, 57, 70, 140, 154, 178, 229, 277, 302, 352, 364, 391, 417, 422, 462, 486, 514, 529, 569, 641, 672, 713, 754, 781, 823, 834, 849, 849, 874, 893, 937, 956, 984, 996, 1036, 1050, 1095, 1116, 1134, 1138, 1167, 1198, 1227, 1230, 1268, 1308, 1327, 1335, 1348, 1357, 1387, 1413, 1442, 1448, 1482, 1498, 1504, 1515, 1534, 1584, 1649, 1656, 1740, 3035, 3036, 3065, 3085, 3113, 3116, 3119, 3136, 3182, 3199, 3234, 3235, 3826
Zero-point energy: 593 kJ/mol
Entropy at 298.15 K (vibrations below 60 cm^-1 counted as 60): 506.8 J/(mol K)
Rotational constants (GHz): 1.151, 0.293, 0.252

## CN(C)[C@@H]1CC[C@@H](C(F)F)C1=O, C8H13F2NO

Harmonic vibrations (cm^-1): 49, 64, 81, 115, 162, 173, 243, 248, 261, 328, 346, 371, 401, 448, 512, 519, 587, 650, 680, 771, 819, 848, 873, 916, 943, 1000, 1023, 1065, 1075, 1094, 1117, 1124, 1152, 1158, 1193, 1201, 1211, 1241, 1265, 1297, 1319, 1334, 1339, 1360, 1370, 1402, 1416, 1445, 1476, 1491, 1498, 1503, 1507, 1519, 1526, 1799, 2953, 2958, 2989, 3067, 3081, 3091, 3092, 3093, 3123, 3128, 3135, 3141, 3146
Zero-point energy: 550 kJ/mol
Entropy at 298.15 K (vibrations below 60 cm^-1 counted as 60): 451.4 J/(mol K)
Rotational constants (GHz): 1.831, 0.589, 0.524